Computed conformers (isolated molecules, atoms numbered as in the SMILES, hydrogens last, ±0.1 kcal/mol)

N#C[C@H]1C[C@H](C(=O)Nc2cnnnc2)[C@@H](F)[C@](Cl)(C(F)(F)F)[C@H]1Cl

conformer	shape	ΔE (kcal/mol)
1	C4-C5-C6-O7 -42°; C5-C6-N8-C9 175°; C6-N8-C9-C10 -173°; C15-C17-C19-F20 52°; C2 on C3 axial; C6 on C5 equatorial; F16 on C15 equatorial; Cl18 on C17 axial; C19 on C17 equatorial; Cl24 on C23 equatorial	0.00
2	C4-C5-C6-O7 -48°; C5-C6-N8-C9 176°; C6-N8-C9-C10 4°; C15-C17-C19-F20 53°; C2 on C3 axial; C6 on C5 equatorial; F16 on C15 equatorial; Cl18 on C17 axial; C19 on C17 equatorial; Cl24 on C23 equatorial	0.00
3	C4-C5-C6-O7 -40°; C5-C6-N8-C9 174°; C6-N8-C9-C10 -173°; C15-C17-C19-F20 55°	4.26
4	C4-C5-C6-O7 -19°; C5-C6-N8-C9 175°; C6-N8-C9-C10 7°; C15-C17-C19-F20 -52°	4.63

N#C[C@H]1C[C@H](C(=O)Nc2cnnnc2)[C@@H](F)[C@](Cl)(C(F)(F)F)[C@@H]1Cl

conformer	shape	ΔE (kcal/mol)
1	C4-C5-C6-O7 -24°; C5-C6-N8-C9 177°; C6-N8-C9-C10 -173°; C15-C17-C19-F20 -163°; C2 on C3 axial; C6 on C5 equatorial; F16 on C15 equatorial; Cl18 on C17 axial; C19 on C17 equatorial; Cl24 on C23 axial	0.00
2	C4-C5-C6-O7 -44°; C5-C6-N8-C9 176°; C6-N8-C9-C10 -176°; C15-C17-C19-F20 -44°; C2 on C3 axial; C6 on C5 equatorial; F16 on C15 equatorial; Cl18 on C17 axial; C19 on C17 equatorial; Cl24 on C23 axial	0.04
3	C4-C5-C6-O7 -53°; C5-C6-N8-C9 8°; C6-N8-C9-C10 -142°; C15-C17-C19-F20 77°; C2 on C3 axial; C6 on C5 equatorial; F16 on C15 equatorial; Cl18 on C17 axial; C19 on C17 equatorial; Cl24 on C23 axial	3.98
4	C4-C5-C6-O7 6°; C5-C6-N8-C9 176°; C6-N8-C9-C10 5°; C15-C17-C19-F20 42°; C2 on C3 equatorial; C6 on C5 axial; F16 on C15 axial; Cl18 on C17 equatorial; C19 on C17 axial; Cl24 on C23 equatorial	5.14

NCc1cc(C=O)cc(CO)c1C=O

conformer	shape	ΔE (kcal/mol)
1	H15-N1-C2-C3 -62°; N1-C2-C3-C4 122°; C4-C5-C6-O7 1°; C8-C9-C10-O11 -105°; C9-C10-O11-H24 -74°; hydrogen bond O11-H···O14 1.97 Å	0.00
2	H15-N1-C2-C3 177°; N1-C2-C3-C4 -109°; C4-C5-C6-O7 0°; C8-C9-C10-O11 -104°; C9-C10-O11-H24 -75°; hydrogen bond O11-H···O14 1.98 Å	0.48
3	H15-N1-C2-C3 -59°; N1-C2-C3-C4 114°; C4-C5-C6-O7 0°; C8-C9-C10-O11 2°; C9-C10-O11-H24 -179°	2.03
4	H15-N1-C2-C3 -171°; N1-C2-C3-C4 6°; C4-C5-C6-O7 -1°; C8-C9-C10-O11 -105°; C9-C10-O11-H24 -75°; hydrogen bond O11-H···O14 1.99 Å	2.31
5	H15-N1-C2-C3 62°; N1-C2-C3-C4 -4°; C4-C5-C6-O7 -1°; C8-C9-C10-O11 104°; C9-C10-O11-H24 75°; hydrogen bond O11-H···O14 1.99 Å	2.37

C=C[C@H](O)OC(=O)COC(F)(F)F

conformer	shape	ΔE (kcal/mol)
1	C1-C2-C3-O4 -11°; C2-C3-O4-H18 169°; C2-C3-O5-C6 -173°; C3-O5-C6-O7 -1°; O5-C6-C8-O9 -177°; hydrogen bond O4-H···O7 2.20 Å	0.00
2	C1-C2-C3-O4 -9°; C2-C3-O4-H18 170°; C2-C3-O5-C6 -173°; C3-O5-C6-O7 -1°; O5-C6-C8-O9 178°; hydrogen bond O4-H···O7 2.19 Å	0.07
3	C1-C2-C3-O4 -11°; C2-C3-O4-H18 170°; C2-C3-O5-C6 -173°; C3-O5-C6-O7 -3°; O5-C6-C8-O9 -18°; hydrogen bond O4-H···O7 2.18 Å	0.16
4	C1-C2-C3-O4 -129°; C2-C3-O4-H18 171°; C2-C3-O5-C6 -175°; C3-O5-C6-O7 -1°; O5-C6-C8-O9 -177°; hydrogen bond O4-H···O7 2.20 Å	0.26
5	C1-C2-C3-O4 -9°; C2-C3-O4-H18 169°; C2-C3-O5-C6 -173°; C3-O5-C6-O7 -1°; O5-C6-C8-O9 -178°; hydrogen bond O4-H···O7 2.20 Å	0.29

C[C@]1(Cl)CCCO[C@H]1C(F)F

conformer	shape	ΔE (kcal/mol)
1	O7-C8-C9-F10 -62°; C1 on C2 equatorial; Cl3 on C2 axial; C9 on C8 equatorial	0.00
2	O7-C8-C9-F10 -158°; C1 on C2 equatorial; Cl3 on C2 axial; C9 on C8 equatorial	2.78
3	O7-C8-C9-F10 45°; C1 on C2 equatorial; Cl3 on C2 axial; C9 on C8 equatorial	3.35
4	O7-C8-C9-F10 -66°	4.64
5	O7-C8-C9-F10 -75°	6.89

O=C1C[C@H](Br)CN1C(F)(F)F

conformer	shape	ΔE (kcal/mol)
1	C6-N7-C8-F9 -30°	0.00
2	C6-N7-C8-F9 -85°	0.05